## Bond strengths of C1OC1C1CS1, computed (gas phase, 298.15 K, machine-learned potential, ±0.4 kcal/mol)

{"bond": "C-C", "radicals_formed": "[CH]1CO1 + [CH]1CS1", "bond_dissociation_enthalpy_kcal_per_mol": 98.6}
{"bond": "C-H", "radicals_formed": "[CH]1OC1C1CS1 + hydrogen atom ([H])", "bond_dissociation_enthalpy_kcal_per_mol": 103.8}
{"bond": "C-H", "radicals_formed": "C1O[C]1C1CS1 + hydrogen atom ([H])", "bond_dissociation_enthalpy_kcal_per_mol": 100.8}
{"bond": "C-H", "radicals_formed": "C1S[C]1C1CO1 + hydrogen atom ([H])", "bond_dissociation_enthalpy_kcal_per_mol": 100.6}
{"bond": "C-H", "radicals_formed": "[CH]1SC1C1CO1 + hydrogen atom ([H])", "bond_dissociation_enthalpy_kcal_per_mol": 101.6}